Enthalpies of isomers, calculated (isolated molecules, 298.15 K)

**C10H13ClFN2OPS (±1.1 kJ/mol)**

{"isomer": "CP(C)[C@]1(Cl)CS[C@@](F)(Oc2ccnnc2)C1", "enthalpy_above_the_lowest_of_these_kj_per_mol": 0.0}
{"isomer": "CP(C)[C@]1(Cl)CS[C@](F)(Oc2ccnnc2)C1", "enthalpy_above_the_lowest_of_these_kj_per_mol": 1.3}

**C11H12FN (±1 kJ/mol)**

{"isomer": "Cc1ccc(/N=C/C=C/CF)cc1", "enthalpy_above_the_lowest_of_these_kj_per_mol": 0.0}
{"isomer": "Cc1ccc(/N=C/C=C\\CF)cc1", "enthalpy_above_the_lowest_of_these_kj_per_mol": 6.8}
{"isomer": "Cc1ccc(/N=C\\C=C\\CF)cc1", "enthalpy_above_the_lowest_of_these_kj_per_mol": 11.7}
{"isomer": "Cc1ccc(/N=C\\C=C/CF)cc1", "enthalpy_above_the_lowest_of_these_kj_per_mol": 22.5}

**C7H13N3O3 (±1 kJ/mol)**

{"isomer": "NN[C@H]1COC[C@H](C=O)[C@@H]1/C=N\\O", "enthalpy_above_the_lowest_of_these_kj_per_mol": 0.0}
{"isomer": "NN[C@H]1COC[C@H](C=O)[C@H]1/C=N/O", "enthalpy_above_the_lowest_of_these_kj_per_mol": 2.0}
{"isomer": "NN[C@H]1COC[C@H](C=O)[C@@H]1/C=N/O", "enthalpy_above_the_lowest_of_these_kj_per_mol": 2.1}
{"isomer": "NN[C@H]1COC[C@H](C=O)[C@H]1/C=N\\O", "enthalpy_above_the_lowest_of_these_kj_per_mol": 2.5}

**C2H5NO3 (±1.2 kJ/mol)**

{"isomer": "NCOC(=O)O", "enthalpy_above_the_lowest_of_these_kj_per_mol": 0.0}
{"isomer": "CN(O)C(=O)O", "enthalpy_above_the_lowest_of_these_kj_per_mol": 151.8}
{"isomer": "O=C(CO)NO", "enthalpy_above_the_lowest_of_these_kj_per_mol": 200.4}
{"isomer": "OC/C(O)=N/O", "enthalpy_above_the_lowest_of_these_kj_per_mol": 210.8}
{"isomer": "NC(=O)COO", "enthalpy_above_the_lowest_of_these_kj_per_mol": 279.3}
{"isomer": "NCC(=O)OO", "enthalpy_above_the_lowest_of_these_kj_per_mol": 282.3}
{"isomer": "O=N[C@H](O)CO", "enthalpy_above_the_lowest_of_these_kj_per_mol": 299.9}
{"isomer": "C[C@H](O)[N+](=O)[O-]", "enthalpy_above_the_lowest_of_these_kj_per_mol": 307.9}
{"isomer": "O=[N+]([O-])CCO", "enthalpy_above_the_lowest_of_these_kj_per_mol": 331.8}
{"isomer": "O=NOCCO", "enthalpy_above_the_lowest_of_these_kj_per_mol": 342.0}
{"isomer": "COCON=O", "enthalpy_above_the_lowest_of_these_kj_per_mol": 365.0}
{"isomer": "COC[N+](=O)[O-]", "enthalpy_above_the_lowest_of_these_kj_per_mol": 386.2}

**C16H30N2O (±3 kJ/mol)**

{"isomer": "C1CCN[C@H](OC[C@H]2C[C@@H]3CCCC[C@H]3CN2)CC1", "enthalpy_above_the_lowest_of_these_kj_per_mol": 0.0}
{"isomer": "CCO[C@H]1CNCC[C@H](C[C@H]2CC[C@@H]3NCC[C@H]23)C1", "enthalpy_above_the_lowest_of_these_kj_per_mol": 55.3}
{"isomer": "NN[C@H]1CC[C@]2(CC[C@@H]3CCOC3)CCCC[C@H]2C1", "enthalpy_above_the_lowest_of_these_kj_per_mol": 75.2}
{"isomer": "C1CCCN(CO[C@H]2C[C@H]3NCCCC[C@@H]32)CCC1", "enthalpy_above_the_lowest_of_these_kj_per_mol": 158.3}
{"isomer": "CN(C)[C@H]1CCC[C@@H](CC2CC2)N[C@H]2COCC[C@@H]12", "enthalpy_above_the_lowest_of_these_kj_per_mol": 178.7}

**C6H7NS2 (±0.8 kJ/mol)**

{"isomer": "S/C=N/Cc1cccs1", "enthalpy_above_the_lowest_of_these_kj_per_mol": 0.0}
{"isomer": "S/C=N\\Cc1cccs1", "enthalpy_above_the_lowest_of_these_kj_per_mol": 0.9}

**C9H14 (±1.7 kJ/mol)**

{"isomer": "C=C(C)/C=C/C(=C)CC", "enthalpy_above_the_lowest_of_these_kj_per_mol": 0.0}
{"isomer": "C=C/C=C/C(=C)C(C)C", "enthalpy_above_the_lowest_of_these_kj_per_mol": 10.9}

**C7H6N2O (±1.9 kJ/mol)**

{"isomer": "O=C=NCc1ccncc1", "enthalpy_above_the_lowest_of_these_kj_per_mol": 0.0}
{"isomer": "N#CCn1ccc(=O)cc1", "enthalpy_above_the_lowest_of_these_kj_per_mol": 68.4}
{"isomer": "CC#C[C@H]1NC(=O)[C@@H]1C#N", "enthalpy_above_the_lowest_of_these_kj_per_mol": 199.1}
{"isomer": "C#CC[C@H]1NC(=O)[C@H]1C#N", "enthalpy_above_the_lowest_of_these_kj_per_mol": 202.8}
{"isomer": "C#C/C=N\\C(=O)CCC#N", "enthalpy_above_the_lowest_of_these_kj_per_mol": 215.0}
{"isomer": "C#CCC(=O)/N=C/CC#N", "enthalpy_above_the_lowest_of_these_kj_per_mol": 223.0}